# Calculated isomers (isolated molecules, 298.15 K)

## C5H5N3O (±1.7 kJ/mol)

isomer,ΔH relative to the lowest isomer listed (kJ/mol)
NC(=O)c1cccnn1,0.0
Nc1ccc(C=O)nn1,55.0
c1cc2c(nn1)NCO2,114.9
c1cc2c(nn1)OCN2,116.2

## C7H11NO (±0.8 kJ/mol)

isomer,ΔH relative to the lowest isomer listed (kJ/mol)
N#C[C@@H]1CC[C@@H](O)CC1,0.0
N#C[C@@H]1CC[C@H](O)CC1,1.6

## C6H9FO (±0.8 kJ/mol)

isomer,ΔH relative to the lowest isomer listed (kJ/mol)
C=C(C)[C@H]1O[C@@H]1CF,0.0
C=C(C)[C@H]1O[C@H]1CF,0.4

## C11H10O2 (±1 kJ/mol)

isomer,ΔH relative to the lowest isomer listed (kJ/mol)
CC(=O)c1cccc(/C=C/C=O)c1,0.0
CC(=O)c1cccc(/C=C\C=O)c1,16.3

## C10H9ClO3 (±1 kJ/mol)

isomer,ΔH relative to the lowest isomer listed (kJ/mol)
COC(=O)[C@H]1O[C@@H]1c1ccc(Cl)cc1,0.0
COC(=O)[C@H]1O[C@H]1c1ccc(Cl)cc1,3.8

## C12H15N (±1 kJ/mol)

isomer,ΔH relative to the lowest isomer listed (kJ/mol)
c1ccc(C[C@H]2C[N@]2C2CC2)cc1,0.0
c1ccc(C[C@H]2C[N@@]2C2CC2)cc1,14.7

## C9H15NO2 (±0.9 kJ/mol)

isomer,ΔH relative to the lowest isomer listed (kJ/mol)
O=[N+]([O-])[C@H]1CC[C@H](C2CCC2)C1,0.0
O=[N+]([O-])[C@H]1CC[C@@H](C2CCC2)C1,0.1

## C9H11ClO3S (±3 kJ/mol)

isomer,ΔH relative to the lowest isomer listed (kJ/mol)
CS(=O)(=O)OCCc1ccc(Cl)cc1,0.0
C[S@](=O)CC(O)(O)c1ccc(Cl)cc1,22.5
CS(=O)(=O)[C@H](Cl)COc1ccccc1,69.0
COCS(=O)(=O)c1cc(C)cc(Cl)c1,81.7